## Electron affinities of radicals, calculated (gas phase, 298.15 K, ±0.6 kcal/mol)

radical,anion,electron affinity (kcal/mol)
COC[N]C(=O)c1cccc(C#N)c1,COC[N-]C(=O)c1cccc(C#N)c1,80.5
COC[N]C(=O)c1cccc(C(=O)OC)c1,COC[N-]C(=O)c1cccc(C(=O)OC)c1,74.8
COC[N]C(=O)c1cccc(C(C)(C)C)c1,COC[N-]C(=O)c1cccc(C(C)(C)C)c1,70.8
COC[N]C(=O)c1cccc(C(F)(F)F)c1,COC[N-]C(=O)c1cccc(C(F)(F)F)c1,77.8